# Reaction thermochemistry, computed (isolated molecules, 298.15 K, ±0.03 eV)

reaction	type	heat of reaction (eV)
O=Cc1nc(Cl)cs1 + hydroxylamine (NO) = ON=Cc1nc(Cl)cs1 + water (O)	oxime formation	-0.621
O=Cc1nc(Cl)cs1 + nitric acid (O[N+](=O)[O-]) = O=Cc1nc(Cl)c([N+](=O)[O-])s1 + water (O)	nitration of the aromatic ring with nitric acid	-0.812
O=Cc1nc(F)cs1 + methylamine (CN) = CN=Cc1nc(F)cs1 + water (O)	imine formation with methylamine	-0.327
O=Cc1nc(F)cs1 + hydrogen ([H][H]) = OCc1nc(F)cs1	hydrogenation of the C=O bond	-0.719
O=Cc1nc(S)cs1 + methylamine (CN) = CN=Cc1nc(S)cs1 + water (O)	imine formation with methylamine	-0.316
O=Cc1nc(S)cs1 + methanol (CO) = COC(O)c1nc(S)cs1	addition of methanol to the carbonyl group	-0.430
O=[N+]([O-])c1csc(-c2ccccc2)n1 + nitric acid (O[N+](=O)[O-]) = O=[N+]([O-])c1csc(-c2ccccc2[N+](=O)[O-])n1 + water (O)	nitration of the aromatic ring with nitric acid	-0.971
O=[N+]([O-])c1csc(-c2ccccc2)n1 + chlorine (ClCl) = O=[N+]([O-])c1csc(-c2cccc(Cl)c2)n1 + hydrogen chloride (Cl)	chlorination of the aromatic ring	-1.241
O=[N+]([O-])c1csc(Br)n1 + nitric acid (O[N+](=O)[O-]) = O=[N+]([O-])c1nc(Br)sc1[N+](=O)[O-] + water (O)	nitration of the aromatic ring with nitric acid	-0.613
O=[N+]([O-])c1csc(Br)n1 + hydrogen chloride (Cl) = O=[N+]([O-])c1csc(Cl)n1 + hydrogen bromide (Br)	exchange of bromine for chlorine	0.050
O=[N+]([O-])c1csc(C2CC2)n1 + hydrogen ([H][H]) = CCCc1nc([N+](=O)[O-])cs1	opening of the three-membered ring with hydrogen	-1.507
O=[N+]([O-])c1csc(C2CC2)n1 + 3 hydrogen ([H][H]) = Nc1csc(C2CC2)n1 + 2 water (O)	reduction of the nitro group with hydrogen	-4.940
O=[N+]([O-])c1csc(CO)n1 + 3 hydrogen ([H][H]) = Nc1csc(CO)n1 + 2 water (O)	reduction of the nitro group with hydrogen	-4.995
O=[N+]([O-])c1csc(CO)n1 + methane (C) = methanol (CO) + Cc1nc([N+](=O)[O-])cs1	exchange of groups with methane	0.164
O=[N+]([O-])c1csc(Cc2ccccc2)n1 + chlorine (ClCl) = O=[N+]([O-])c1csc(Cc2ccccc2Cl)n1 + hydrogen chloride (Cl)	chlorination of the aromatic ring	-1.296
O=[N+]([O-])c1csc(Cc2ccccc2)n1 + nitric acid (O[N+](=O)[O-]) = O=[N+]([O-])c1csc(Cc2ccccc2[N+](=O)[O-])n1 + water (O)	nitration of the aromatic ring with nitric acid	-1.248
O=[N+]([O-])c1csc(S)n1 + 3 hydrogen ([H][H]) = Nc1csc(S)n1 + 2 water (O)	reduction of the nitro group with hydrogen	-4.997
O=[N+]([O-])c1csc(S)n1 + nitric acid (O[N+](=O)[O-]) = O=[N+]([O-])c1nc(S)sc1[N+](=O)[O-] + water (O)	nitration of the aromatic ring with nitric acid	-0.653
O=[N+]([O-])c1csc([N+](=O)[O-])n1 + 3 hydrogen ([H][H]) = Nc1csc([N+](=O)[O-])n1 + 2 water (O)	reduction of the nitro group with hydrogen	-5.148
O=[N+]([O-])c1csc([N+](=O)[O-])n1 + chlorine (ClCl) = O=[N+]([O-])c1nc([N+](=O)[O-])c(Cl)s1 + hydrogen chloride (Cl)	chlorination of the aromatic ring	-0.868
O=[N+]([O-])c1nc(Br)cs1 + 3 hydrogen ([H][H]) = Nc1nc(Br)cs1 + 2 water (O)	reduction of the nitro group with hydrogen	-5.236
O=[N+]([O-])c1nc(Br)cs1 + hydrogen chloride (Cl) = O=[N+]([O-])c1nc(Cl)cs1 + hydrogen bromide (Br)	exchange of bromine for chlorine	0.040
O=[N+]([O-])c1nc(C(F)(F)F)cs1 + methane (C) = Cc1csc([N+](=O)[O-])n1 + fluoroform (FC(F)F)	exchange of groups with methane	-0.024
O=[N+]([O-])c1nc(C(F)(F)F)cs1 + chlorine (ClCl) = O=[N+]([O-])c1nc(C(F)(F)F)c(Cl)s1 + hydrogen chloride (Cl)	chlorination of the aromatic ring	-0.915